Bonds broken and formed (computed, isolated molecules, 298.15 K, bond dissociation enthalpies in kcal/mol, ±0.6 kcal/mol):

CSc1ccc(OC(C)=O)nc1 + O -> CC(=O)OO + CSc1cccnc1: ΔH 63.5 kcal/mol
  broken: O-C in CSc1ccc(OC(C)=O)nc1 98.5, O-H in O 118.6
  formed: O-O in CC(=O)OO 45.8, C-H in CSc1cccnc1 107.8